**Calculated geometry (isolated molecules, Å, at the energy minimum)**

32
C13H16N2S
N -1.22 -0.03 -0.94
H -0.93 1.60 -2.99
H 1.82 -2.42 2.58
H 0.45 -0.40 2.22
C 0.95 0.59 -2.87
C 3.07 -1.45 -0.41
C -2.45 0.41 1.17
H -2.06 -1.25 2.29
C 2.29 -0.31 -0.62
C -3.65 -0.05 1.90
H -2.46 -1.36 -0.08
H -4.20 -0.89 1.48
H -1.30 2.06 -0.67
H 0.37 2.59 -2.33
C -0.57 1.28 -0.92
C 1.95 -1.84 1.69
C 1.18 -0.70 1.47
H -2.18 1.46 1.22
H 3.51 -3.10 0.90
C -2.03 -0.36 -0.02
H 0.56 -0.42 -2.80
S 2.58 0.63 -2.09
C 1.34 0.08 0.33
C -0.06 1.59 -2.32
H 0.06 1.55 1.13
C 2.90 -2.21 0.74
H -4.25 0.68 2.43
H 3.79 -1.74 -1.16
C 0.53 1.33 0.17
H 1.15 0.81 -3.91
N -2.33 -0.29 2.47
H 1.19 2.17 -0.08

Structure: C(=N/[C@@H]1CCSc2ccccc2C1)/[C@H]1CN1

32
C13H16N2S
C -2.54 -1.67 -2.61
C -0.76 -1.37 -0.98
H -3.89 -3.30 -2.26
S -0.50 -3.04 1.22
H 0.79 0.01 -1.36
C 0.26 0.26 0.69
H -1.04 -0.14 -2.71
C 2.89 3.58 -0.56
H 3.36 2.23 0.87
H -0.74 0.72 0.63
C -0.64 -1.57 2.26
H 0.31 0.25 2.82
H 3.27 4.51 -0.95
H 2.78 2.77 -1.27
C 0.47 -0.63 -0.54
H 1.28 -1.33 -0.33
N 1.29 1.29 0.67
C 0.93 2.50 0.64
H 1.63 4.54 0.98
H -0.13 2.79 0.63
C -1.27 -2.47 -0.27
C 0.39 -0.48 2.02
N 3.34 3.24 0.79
C -3.02 -2.76 -1.91
C -2.39 -3.15 -0.73
C 1.93 3.59 0.57
H 1.40 -0.91 2.07
H -3.02 -1.35 -3.53
H -2.77 -3.99 -0.16
H -1.66 -1.18 2.17
H -0.53 -1.95 3.28
C -1.42 -0.98 -2.15

Structure: C(=N\[C@@H]1CCSc2ccccc2C1)/[C@@H]1CN1

32
C13H16N2S
H -1.18 -1.98 -0.87
C 4.31 -0.46 1.65
C 2.31 -1.46 0.72
C 2.17 0.62 1.91
H -0.90 -0.93 -2.25
H -0.40 -1.33 1.35
N -1.79 0.49 -0.28
C 0.85 -1.93 -1.57
C -3.37 2.22 -0.75
N -4.39 1.55 0.05
H 4.27 -2.31 0.55
H -3.95 0.70 0.41
H -3.42 3.30 -0.76
H 1.58 1.44 2.30
S 1.59 -2.81 -0.16
H -4.17 0.51 -1.86
C 0.04 -0.37 1.05
C -0.43 -0.04 -0.38
H 1.59 -1.23 -1.95
H -0.37 0.40 1.71
H 4.02 1.40 2.68
H -1.21 2.24 -1.22
H -5.28 1.98 -1.86
H 5.37 -0.49 1.82
C 3.55 0.60 2.13
C -0.49 -1.26 -1.30
C -4.46 1.45 -1.40
C -2.01 1.64 -0.77
C 3.69 -1.49 0.94
H 0.71 -2.71 -2.32
C 1.53 -0.41 1.22
H 0.25 0.71 -0.80

Structure: C(=N\[C@@H]1CCSc2ccccc2C1)/[C@H]1CN1

31
C12H17NO
H -0.65 -0.58 -0.54
C -2.88 -0.54 1.00
C -1.45 -0.72 1.44
H 2.94 1.66 -2.07
C 0.78 0.63 -3.28
C 2.04 -0.83 -0.06
C 1.22 -0.92 2.27
H -3.01 -1.02 0.02
C -3.26 0.93 0.90
H -4.30 1.05 0.58
H -1.93 -0.85 3.53
C 1.98 1.71 -1.53
H 1.49 2.64 -1.78
O 3.19 -0.99 0.31
C 0.20 -0.93 3.21
H -3.15 1.42 1.87
H -3.54 -1.05 1.70
N 1.11 0.60 -1.87
H 1.67 0.54 -3.92
C -0.42 -0.70 0.51
H 0.10 -0.19 -3.52
C 0.92 -0.80 0.91
H 2.25 -1.00 2.57
C -1.13 -0.83 2.79
C 1.75 -0.67 -1.55
H 2.71 -0.79 -2.07
H 2.19 1.71 -0.46
H 1.09 -1.48 -1.86
H 0.28 1.57 -3.52
H 0.43 -1.02 4.26
H -2.62 1.45 0.19

Structure: CCc1cccc(C(=O)CN(C)C)c1

21
C7H9N3O2
N 1.25 -1.98 0.72
H -2.71 2.52 -0.98
H -1.06 -1.16 -2.86
H -0.76 1.90 0.12
C 1.79 -0.63 2.75
H -2.77 2.97 -2.70
H 2.18 0.21 2.19
N 0.21 0.12 0.48
H 2.36 -0.79 3.66
C -0.71 -0.79 -1.91
H 1.38 -2.87 0.26
C -0.55 0.92 -0.28
O -1.82 1.23 -2.35
H 0.75 -0.41 2.98
O 2.53 -2.86 2.32
C 0.47 -1.09 0.00
C -2.15 2.54 -1.92
C 1.89 -1.90 1.95
H -1.25 3.15 -1.79
C -1.05 0.51 -1.51
N 0.04 -1.59 -1.17

Structure: COc1cnc(NC(C)=O)nc1

15
C7H3ClN2O2
Cl 2.36 2.12 -1.93
H 0.57 -4.54 0.08
C -1.70 1.83 1.03
O -2.51 1.00 1.70
C 0.47 -2.29 -0.09
H -2.17 0.10 1.56
C 0.52 -3.49 -0.00
O -1.85 3.02 1.00
C 1.37 -0.18 -0.97
C 0.42 -0.86 -0.21
H 2.16 -0.70 -1.48
C 1.23 1.20 -1.02
C -0.58 1.12 0.30
N -0.56 -0.21 0.43
N 0.27 1.87 -0.40

Structure: C#Cc1cc(Cl)nc(C(=O)O)n1